Conformers of NS(=O)(=O)[C@]12CCC[C@@H]1c1c(csc1F)CC2, calculated (isolated molecules, atoms numbered as in the SMILES, hydrogens last, ±0.1 kcal/mol)

| conformer | shape | energy above the lowest (kcal/mol) |
| --- | --- | --- |
| 1 | H18-N1-S2-O3 -1°; N1-S2-C5-C6 -72° | 0.00 |
| 2 | H18-N1-S2-O3 2°; N1-S2-C5-C6 35° | 0.37 |